Heats of reaction (computed, gas phase, 298.15 K, ±0.7 kcal/mol)

reaction	heat of reaction (kcal/mol)
NCC1CC(C(N)=O)OC1=O + O → N + NCC1CC(C(=O)O)OC1=O	5.5
NCC1CC(C(N)=O)OC1=O + C → CC1CC(C(N)=O)OC1=O + CN	5.9
CNc1ccc(C)s1 + ClCl → Cc1ccc(NCCl)s1 + Cl	-31.6